## Calculated geometry (isolated molecules, Å, at the energy minimum)

31
C16H13FS
C 0.3291 -4.6481 1.2149
C 1.1004 1.3175 -0.1576
C -1.5967 -3.3086 0.7032
C -0.2005 1.9420 -0.1165
C -0.1150 5.5678 -1.1835
C 0.3618 -1.0178 0.3356
C -2.4237 -4.3936 0.9481
H -0.0750 -6.7018 1.7589
H -1.0191 1.3443 0.2624
C 1.9975 5.7381 -2.1004
C 0.8500 6.4100 -1.7872
H 1.4015 -4.7490 1.3166
C -0.5129 3.2104 -0.4671
C -0.2054 -3.4127 0.8348
H 2.3774 -0.3263 0.0537
H 1.9570 1.9468 -0.3565
H -1.5412 3.5179 -0.3159
C 0.3059 4.2647 -1.0313
H -3.4959 -4.3232 0.8422
C -0.4840 -5.7465 1.4660
C -1.8499 -5.5962 1.3268
H -0.6835 -0.7367 0.3246
H -1.0939 5.8952 -0.8657
H -2.0429 -2.3745 0.3931
H 1.7611 -2.5462 0.5978
F -2.6491 -6.6503 1.5585
H 2.8894 6.1226 -2.5654
S 1.9055 4.0875 -1.6614
C 1.3455 0.0048 0.0744
H 0.7021 7.4602 -1.9837
C 0.7044 -2.2980 0.5807

Structure: Fc1ccc(/C=C/C=C\C=C/c2cccs2)cc1